Distorted molecules, calculated forces (eV/Å, ±0.009) and positions (Å). Atoms in the order of the SMILES, hydrogens last

CS/C=C/CCCO

Energy above the relaxed shape: 3.261 eV

atom Fx Fy Fz x y z
C1 -2.348 0.461 -5.590 3.243 2.111 -0.366
S2 2.002 5.660 -0.238 1.467 2.261 0.005
C3 -3.437 -8.841 3.667 0.966 0.775 0.095
C4 3.422 1.646 -5.394 0.057 0.208 1.167
C5 -0.940 0.495 2.151 -0.386 -1.226 1.016
C6 3.756 4.016 -4.205 -1.950 -1.352 0.789
C7 -1.783 1.650 5.578 -2.176 -0.801 -0.799
O8 -0.660 1.919 -5.344 -1.500 -1.739 -1.520
H9 2.043 -1.924 3.058 3.822 1.704 0.329
H10 -0.048 0.348 1.949 3.307 1.547 -1.386
H11 -0.288 0.796 0.406 3.676 3.042 -0.692
H12 -0.607 1.438 0.392 1.419 -0.079 -0.514
H13 -0.499 -0.117 0.620 -0.316 0.953 1.839
H14 0.481 -0.617 -1.171 -0.283 -1.563 2.091
H15 -0.855 0.466 1.132 0.242 -1.769 0.250
H16 -0.839 1.135 1.185 -2.460 -0.729 1.448
H17 -1.127 -3.239 -0.075 -2.247 -2.308 0.891
H18 -0.027 -2.354 0.352 -1.866 0.333 -0.939
H19 0.892 -0.591 -1.390 -3.309 -0.751 -0.742
H20 0.864 -2.344 2.917 -1.611 -1.286 -2.486

C#CCC[C@@H](CC=C)OC(C)=O

Energy above the relaxed shape: 10.786 eV

atom Fx Fy Fz x y z
C1 -0.444 0.256 1.121 1.700 0.835 4.014
C2 7.360 3.230 7.266 0.874 0.360 3.214
C3 -5.128 9.412 -5.043 0.145 -0.193 2.278
C4 4.383 2.699 -2.761 0.544 0.429 0.925
C5 -7.804 -5.077 8.947 -0.214 0.252 -0.393
C6 4.325 4.435 -2.779 0.086 0.528 -1.683
C7 3.452 5.205 -3.313 -0.147 2.010 -1.710
C8 -6.890 -2.159 2.352 0.898 2.995 -2.094
O9 4.731 -2.120 0.817 -0.457 -1.187 -0.200
C10 31.335 -18.597 18.341 -1.267 -1.878 -0.991
C11 1.554 -1.332 -0.933 -1.184 -3.492 -0.798
O12 -36.470 17.160 -19.042 -2.082 -1.507 -1.360
H13 -1.697 -1.334 -2.893 2.279 1.299 4.946
H14 -1.548 -8.430 0.018 -0.032 -1.101 2.326
H15 0.400 -1.855 -0.664 -0.809 0.458 2.525
H16 -1.445 1.897 0.633 1.553 -0.167 0.657
H17 -0.078 -4.022 0.506 0.718 1.734 0.956
H18 2.425 1.817 -1.391 -1.398 0.379 -0.052
H19 -1.210 -1.377 -1.273 -0.521 0.119 -2.408
H20 -1.235 -0.169 -0.024 1.194 0.378 -1.890
H21 0.396 -0.935 0.429 -1.147 2.482 -1.733
H22 2.311 -0.090 -0.330 1.855 2.627 -2.120
H23 1.220 -1.198 -0.285 0.506 4.050 -2.070
H24 -0.567 1.209 -1.829 -0.923 -3.932 0.251
H25 2.032 1.256 1.006 -2.171 -3.981 -1.229
H26 -1.406 0.120 1.123 -0.310 -3.811 -1.492

O=C(O)CSC(=O)Cc1ccc(F)cc1

Energy above the relaxed shape: 9.890 eV

atom Fx Fy Fz x y z
O1 -4.034 -17.164 14.097 -0.952 -4.827 2.010
C2 4.525 15.198 -14.575 -0.841 -4.151 1.227
O3 -1.549 2.274 3.490 -0.746 -4.167 -0.250
C4 4.392 4.580 -1.306 -0.219 -2.864 1.751
S5 -0.695 -1.741 2.213 -1.017 -1.132 1.473
C6 -8.786 12.393 13.111 -0.909 -0.955 -0.332
O7 11.200 -13.352 -12.254 -0.307 -1.695 -0.771
C8 -1.647 -2.150 -6.683 -1.387 0.390 -0.532
C9 -0.004 1.115 3.331 -0.423 1.388 -0.666
C10 -2.945 0.938 7.358 -0.069 2.241 0.356
C11 -1.668 -1.454 -2.428 0.965 3.142 0.466
C12 4.586 4.038 0.439 1.569 3.284 -0.721
F13 -2.750 -2.755 0.284 2.640 4.348 -0.848
C14 1.890 -4.044 -9.083 1.345 2.472 -1.688
C15 4.541 2.591 -6.229 0.341 1.398 -1.693
H16 0.523 -3.477 -1.522 -0.779 -3.114 -0.241
H17 -2.671 -0.120 1.727 0.848 -2.772 1.083
H18 -1.549 -0.668 -2.071 0.202 -2.803 2.849
H19 -3.894 1.062 3.940 -2.157 0.579 0.026
H20 0.705 0.719 0.573 -1.947 0.226 -1.524
H21 1.743 -0.333 -3.069 -0.757 2.224 1.412
H22 0.056 1.924 3.628 1.313 3.880 1.048
H23 -2.648 -0.138 3.406 2.131 2.555 -2.752
H24 0.677 0.564 1.622 0.115 0.852 -2.668

COC(=O)[C@@H]1C[C@H]1/C=C/C(C)(C)C

Energy above the relaxed shape: 1.907 eV

atom Fx Fy Fz x y z
C1 2.051 0.170 -0.558 0.128 -5.217 -1.990
O2 0.011 1.433 1.871 0.569 -3.942 -1.555
C3 3.885 1.785 -2.313 -0.265 -3.432 -0.536
O4 -4.181 -2.246 1.711 -1.247 -3.976 -0.277
C5 2.370 0.361 -0.743 0.161 -2.112 -0.006
C6 -5.537 -5.507 -1.757 -0.060 -1.681 1.435
C7 4.058 1.229 0.144 -0.897 -1.087 0.363
C8 -2.977 -1.623 -4.608 -0.587 0.295 -0.022
C9 2.187 3.058 1.335 -0.167 1.201 0.762
C10 -3.946 2.338 1.449 0.226 2.589 0.363
C11 2.388 -2.181 -0.253 -0.684 3.589 1.371
C12 1.166 1.768 -0.675 -0.232 3.004 -1.021
C13 0.673 1.446 2.516 1.654 2.902 0.573
H14 0.019 -0.503 0.400 0.090 -5.899 -1.166
H15 -1.130 0.111 0.554 0.916 -5.522 -2.728
H16 -1.272 -0.356 -0.972 -0.837 -5.079 -2.373
H17 -1.152 -0.078 0.427 1.121 -1.767 -0.469
H18 3.609 2.624 2.353 0.618 -1.216 1.954
H19 1.103 1.465 -0.592 -0.636 -2.509 1.991
H20 -3.487 -1.069 -0.279 -1.807 -1.473 0.221
H21 0.727 -0.927 1.608 -0.901 0.639 -1.082
H22 0.258 -0.293 1.253 0.050 0.969 1.766
H23 0.091 0.295 0.033 -0.457 4.620 1.156
H24 -1.031 -0.033 -0.052 -1.697 3.355 1.169
H25 -0.269 0.470 -0.663 -0.426 3.306 2.419
H26 -0.475 -0.301 0.593 -1.264 2.925 -1.328
H27 -0.299 -1.250 0.246 0.037 4.101 -1.173
H28 0.435 -0.433 -0.632 0.335 2.483 -1.764
H29 1.077 -0.386 -0.585 2.220 2.301 -0.088
H30 -0.156 0.161 -1.664 1.924 2.670 1.670
H31 -0.198 -1.527 -0.145 1.861 4.018 0.454

CC[C@@H]1C[C@@H]1/C=C\CF

Energy above the relaxed shape: 2.080 eV

atom Fx Fy Fz x y z
C1 -0.007 -0.006 -0.004 2.477 -0.496 0.323
C2 -0.003 0.017 -0.028 1.785 0.747 0.866
C3 0.021 -0.004 0.063 0.816 1.332 -0.130
C4 -0.005 0.018 0.016 -0.384 2.103 0.310
C5 -0.045 -0.019 -0.054 -0.568 0.743 -0.333
C6 -0.030 0.169 -0.618 -1.025 -0.381 0.499
C7 0.338 -1.420 3.593 -1.765 -1.429 0.115
C8 2.564 6.452 -7.149 -2.365 -1.914 -1.046
F9 0.347 -2.497 0.415 -1.749 -2.864 -1.755
H10 0.014 0.002 -0.002 1.746 -1.272 0.094
H11 -0.001 0.002 0.001 3.191 -0.901 1.040
H12 -0.006 -0.005 0.008 3.017 -0.266 -0.596
H13 0.008 -0.001 0.001 2.526 1.508 1.120
H14 -0.006 -0.004 0.024 1.266 0.510 1.795
H15 -0.013 -0.008 -0.012 1.282 1.670 -1.048
H16 0.011 0.000 0.011 -0.570 2.161 1.373
H17 -0.002 -0.024 0.003 -0.690 2.972 -0.253
H18 -0.040 -0.060 0.002 -0.920 0.757 -1.353
H19 -0.064 -0.074 -0.017 -0.730 -0.345 1.541
H20 0.482 0.194 1.207 -2.016 -2.182 0.851
H21 -2.379 -0.880 0.395 -3.369 -1.807 -1.247
H22 -1.185 -1.853 2.145 -2.029 -0.885 -1.953

CC(=O)OOC(=O)C[SiH3]

Energy above the relaxed shape: 4.004 eV

atom Fx Fy Fz x y z
C1 0.845 1.606 0.575 3.210 -0.658 -0.234
C2 4.512 -3.761 -1.401 1.684 -0.307 -0.387
O3 -1.845 -3.304 -1.210 0.794 -0.971 -0.734
O4 -2.214 6.636 0.663 1.618 0.882 -0.083
O5 2.178 0.713 0.870 0.048 1.218 -0.313
C6 -6.550 4.337 -6.439 -0.510 0.677 0.808
O7 3.190 -4.185 6.539 0.032 0.083 1.575
C8 1.700 -4.184 4.936 -2.131 1.060 0.512
Si9 10.704 -1.641 -2.286 -2.895 -0.413 -0.305
H10 0.060 -0.078 -0.265 3.359 -0.896 0.824
H11 -1.578 -0.328 0.662 3.958 0.164 -0.499
H12 -0.670 -1.390 -0.570 3.631 -1.408 -0.852
H13 -0.772 3.123 -1.293 -1.954 1.922 0.019
H14 1.172 1.134 -2.226 -2.637 0.995 1.595
H15 -0.444 0.768 -0.352 -2.418 -1.663 0.435
H16 -9.059 0.636 -0.564 -4.096 -0.326 -0.401
H17 -1.227 -0.081 2.362 -2.192 -0.453 -1.884